**Bond lengths and angles, computed (isolated molecules, atoms numbered as in the SMILES, hydrogens last)**

**C#C[C@H]1CCCc2cc[nH]c21**

bond	length (Å)
C1#C2	1.206
C2-C3	1.465
C3-C4	1.538
C4-C5	1.528
C5-C6	1.530
C6-C7	1.497
C7:C8	1.425
C8:C9	1.374
C9:N10	1.371
N10:C11	1.368
C11-C3	1.497
C11:C7	1.372

angle	value (degrees)
C1-C2-C3	179.0
C2-C3-C4	112.3
C2-C3-C11	112.0
C4-C3-C11	107.7
C3-C4-C5	110.7
C4-C5-C6	111.9
C5-C6-C7	110.0
C6-C7-C8	130.7
C6-C7-C11	122.4
C8-C7-C11	106.9
C7-C8-C9	107.3
C8-C9-N10	108.0
C9-N10-C11	109.3
N10-C11-C3	125.2

**C[C@H](c1cnncn1)[C@@]1([C@H](O)c2cncnn2)CCCCOCO1**

bond	length (Å)
C1-C2	1.529
C2-C3	1.508
C3:C4	1.402
C4:N5	1.324
N5:N6	1.335
N6:C7	1.327
C7:N8	1.338
C2-C9	1.555
C9-C10	1.556
C10-O11	1.403
C10-C12	1.511
C12:C13	1.399
C13:N14	1.321
N14:C15	1.339
C15:N16	1.328
N16:N17	1.332
C9-C18	1.545
C18-C19	1.538
C19-C20	1.526
C20-C21	1.514
C21-O22	1.429
O22-C23	1.391
C23-O24	1.403
N8:C3	1.327
O24-C9	1.426
N17:C12	1.328

angle	value (degrees)
C1-C2-C3	109.6
C1-C2-C9	116.0
C3-C2-C9	112.3
C2-C3-C4	121.3
C2-C3-N8	119.9
C4-C3-N8	118.8
C3-C4-N5	122.8
C4-N5-N6	118.2
N5-N6-C7	117.5
N6-C7-N8	127.3
C7-N8-C3	115.3
C2-C9-C10	111.7
C2-C9-C18	108.2
C2-C9-O24	111.2